Isomers, calculated (isolated molecules, 298.15 K)

C9H14F2N6OS (±0.3 kcal/mol)

| isomer | ΔH relative to the lowest isomer listed (kcal/mol) |
| --- | --- |
| CC(C)(CC(O)(F)F)[C@H]1[C@H](N)[C@@H]1/N=N/c1nnns1 | 0.0 |
| CC(C)(CC(O)(F)F)[C@H]1[C@H](N)[C@H]1/N=N/c1nnns1 | 0.4 |
| CC(C)(CC(O)(F)F)[C@H]1[C@H](N)[C@H]1/N=N\c1nnns1 | 8.6 |

C19H26N2O (±0.3 kcal/mol)

| isomer | ΔH relative to the lowest isomer listed (kcal/mol) |
| --- | --- |
| C(=N/c1ccccc1)/[C@H]1N[C@H]2CCOC[C@@H]2[C@@H]2CCCC[C@@H]21 | 0.0 |
| C(=N/c1ccccc1)/[C@H]1N[C@H]2CCOC[C@H]2[C@@H]2CCCC[C@H]21 | 4.4 |
| C(=N/c1ccccc1)/[C@H]1N[C@@H]2CCOC[C@H]2[C@H]2CCCC[C@@H]21 | 6.7 |
| C(=N/c1ccccc1)/[C@H]1N[C@H]2CCOC[C@@H]2[C@@H]2CCCC[C@H]21 | 12.4 |

C9H13OP (±0.2 kcal/mol)

| isomer | ΔH relative to the lowest isomer listed (kcal/mol) |
| --- | --- |
| C#CC[C@H](C=O)/C=C/P(C)C | 0.0 |
| C#CC[C@H](C=O)/C=C\P(C)C | 0.1 |

C5H10N3OP (±0.5 kcal/mol)

| isomer | ΔH relative to the lowest isomer listed (kcal/mol) |
| --- | --- |
| CP(C)NC(=O)NCC#N | 0.0 |
| Cn1cnc(OP(C)C)n1 | 15.8 |
| C[P@](CNO)n1ccnc1 | 56.0 |